## Tautomers, calculated (isolated molecules, 298.15 K, ±2 kJ/mol)

tautomer A: tautomer B, ΔH (A to B) (kJ/mol), ΔG (A to B) (kJ/mol)
CN(C)COC(=N)C[N+](=O)[O-]: CN(C)COC(=N)C=[N+]([O-])O, 31.5, 32.8